# Electron affinities of radicals, computed (gas phase, 298.15 K, from a machine-learned potential, ±0.02 eV)

{"radical": "CC(=O)Oc1ccc([NH])[nH]1", "anion": "CC(=O)Oc1ccc([NH-])[nH]1", "electron_affinity_ev": 1.171}
{"radical": "CC(=O)Nc1ccc([O])[nH]1", "anion": "CC(=O)Nc1ccc([O-])[nH]1", "electron_affinity_ev": 1.353}
{"radical": "CC(=O)NC1=CC=C(N(C)C)[N]1", "anion": "CC(=O)Nc1ccc(N(C)C)[n-]1", "electron_affinity_ev": 1.697}
{"radical": "CC(=O)OC1=CC=C(N)[N]1", "anion": "CC(=O)Oc1ccc(N)[n-]1", "electron_affinity_ev": 1.856}
{"radical": "CC(=O)NC1=CC=C(O)[N]1", "anion": "CC(=O)Nc1ccc(O)[n-]1", "electron_affinity_ev": 1.872}
{"radical": "CC(=O)[N]c1ccc(N(C)C)[nH]1", "anion": "CC(=O)[N-]c1ccc(N(C)C)[nH]1", "electron_affinity_ev": 1.875}
{"radical": "CC(=O)Oc1ccc([S])[nH]1", "anion": "CC(=O)Oc1ccc([S-])[nH]1", "electron_affinity_ev": 1.913}
{"radical": "[CH2]C(=O)Nc1ccc(N(C)C)[nH]1", "anion": "[CH2-]C(=O)Nc1ccc(N(C)C)[nH]1", "electron_affinity_ev": 1.957}
{"radical": "[CH2]C(=O)Nc1ccc(C)[nH]1", "anion": "[CH2-]C(=O)Nc1ccc(C)[nH]1", "electron_affinity_ev": 1.966}
{"radical": "[CH2]C(=O)Nc1ccc(O)[nH]1", "anion": "[CH2-]C(=O)Nc1ccc(O)[nH]1", "electron_affinity_ev": 1.988}
{"radical": "CC(=O)[N]c1ccc(O)[nH]1", "anion": "CC(=O)[N-]c1ccc(O)[nH]1", "electron_affinity_ev": 2.030}
{"radical": "[CH2]C(=O)Nc1ccc(CN)[nH]1", "anion": "[CH2-]C(=O)Nc1ccc(CN)[nH]1", "electron_affinity_ev": 2.077}
{"radical": "CC(=O)[N]c1ccc(C)[nH]1", "anion": "CC(=O)[N-]c1ccc(C)[nH]1", "electron_affinity_ev": 2.116}
{"radical": "[CH2]C(=O)c1ccc(-c2ccccc2)[nH]1", "anion": "[CH2-]C(=O)c1ccc(-c2ccccc2)[nH]1", "electron_affinity_ev": 2.213}
{"radical": "[CH2]C(=O)Oc1ccc(S)[nH]1", "anion": "[CH2-]C(=O)Oc1ccc(S)[nH]1", "electron_affinity_ev": 2.223}
{"radical": "[CH2]C(=O)Oc1ccc(N)[nH]1", "anion": "[CH2-]C(=O)Oc1ccc(N)[nH]1", "electron_affinity_ev": 2.247}
{"radical": "CC(=O)[N]c1ccc(CN)[nH]1", "anion": "CC(=O)[N-]c1ccc(CN)[nH]1", "electron_affinity_ev": 2.267}
{"radical": "CC(=O)NC1=CC=C(CN)[N]1", "anion": "CC(=O)Nc1ccc(CN)[n-]1", "electron_affinity_ev": 2.301}
{"radical": "[CH2]S(=O)(=O)c1ccc(NC(C)=O)[nH]1", "anion": "[CH2-]S(=O)(=O)c1ccc(NC(C)=O)[nH]1", "electron_affinity_ev": 2.404}
{"radical": "[CH2]C(=O)Oc1ccc(CN)[nH]1", "anion": "[CH2-]C(=O)Oc1ccc(CN)[nH]1", "electron_affinity_ev": 2.418}
{"radical": "[CH2]C(=O)c1ccc(C(=O)O)[nH]1", "anion": "[CH2-]C(=O)c1ccc(C(=O)O)[nH]1", "electron_affinity_ev": 2.433}
{"radical": "CC(=O)OC1=CC=C(S)[N]1", "anion": "CC(=O)Oc1ccc(S)[n-]1", "electron_affinity_ev": 2.467}
{"radical": "CC(=O)OC1=CC=C(CN)[N]1", "anion": "CC(=O)Oc1ccc(CN)[n-]1", "electron_affinity_ev": 2.500}
{"radical": "[CH2]C(=O)Nc1ccc(S(C)(=O)=O)[nH]1", "anion": "[CH2-]C(=O)Nc1ccc(S(C)(=O)=O)[nH]1", "electron_affinity_ev": 2.511}
{"radical": "[CH2]C(=O)Nc1ccc([N+](=O)[O-])[nH]1", "anion": "[CH2-]C(=O)Nc1ccc([N+](=O)[O-])[nH]1", "electron_affinity_ev": 2.644}
{"radical": "[CH2]C(=O)Oc1ccc(C(=O)O)[nH]1", "anion": "[CH2-]C(=O)Oc1ccc(C(=O)O)[nH]1", "electron_affinity_ev": 2.664}
{"radical": "CC(=O)C1=CC=C(c2ccccc2)[N]1", "anion": "CC(=O)c1ccc(-c2ccccc2)[n-]1", "electron_affinity_ev": 2.850}
{"radical": "CC(=O)OC1=CC=C(C(=O)O)[N]1", "anion": "CC(=O)Oc1ccc(C(=O)O)[n-]1", "electron_affinity_ev": 2.938}
{"radical": "CC(=O)[N]c1ccc(S(C)(=O)=O)[nH]1", "anion": "CC(=O)[N-]c1ccc(S(C)(=O)=O)[nH]1", "electron_affinity_ev": 3.022}
{"radical": "CC(=O)NC1=CC=C(S(C)(=O)=O)[N]1", "anion": "CC(=O)Nc1ccc(S(C)(=O)=O)[n-]1", "electron_affinity_ev": 3.112}
{"radical": "CC(=O)NC1=CC=C([N+](=O)[O-])[N]1", "anion": "CC(=O)Nc1ccc([N+](=O)[O-])[n-]1", "electron_affinity_ev": 3.173}
{"radical": "CC(=O)[N]c1ccc([N+](=O)[O-])[nH]1", "anion": "CC(=O)[N-]c1ccc([N+](=O)[O-])[nH]1", "electron_affinity_ev": 3.193}
{"radical": "CC(=O)C1=CC=C(C(=O)O)[N]1", "anion": "CC(=O)c1ccc(C(=O)O)[n-]1", "electron_affinity_ev": 3.620}
{"radical": "CC(=O)Oc1ccc(C([O])=O)[nH]1", "anion": "CC(=O)Oc1ccc(C(=O)[O-])[nH]1", "electron_affinity_ev": 3.758}
{"radical": "CC(=O)c1ccc(C([O])=O)[nH]1", "anion": "CC(=O)c1ccc(C(=O)[O-])[nH]1", "electron_affinity_ev": 4.007}